Calculated conformers (isolated molecules, atoms numbered as in the SMILES, hydrogens last, ±0.4 kJ/mol):

**NC[C@H]1CC[C@@H](Cl)Oc2[nH]cnc2C1**

conformer: shape | energy above the lowest (kJ/mol)
- 1: H15-N1-C2-C3 64°; N1-C2-C3-C4 174° | 0.0
- 2: H15-N1-C2-C3 -74°; N1-C2-C3-C4 -61° | 0.3
- 3: H15-N1-C2-C3 -73°; N1-C2-C3-C4 65° | 0.7
- 4: H15-N1-C2-C3 -70°; N1-C2-C3-C4 174° | 0.9
- 5: H15-N1-C2-C3 -64°; N1-C2-C3-C4 63° | 4.7

**NC[C@H]1CC[C@H](F)[C@H](O)[C@@H](C(=O)O)CC1**

- 1: H16-N1-C2-C3 71°; N1-C2-C3-C4 65°; C6-C8-O9-H27 57°; C8-C10-C11-O12 32°; C10-C11-O13-H29 -177° | 0.0
- 2: H16-N1-C2-C3 174°; N1-C2-C3-C4 177°; C6-C8-O9-H27 55°; C8-C10-C11-O12 137°; C10-C11-O13-H29 5°; hydrogen bond O13-H···O9 1.79 Å | 3.5
- 3: H16-N1-C2-C3 70°; N1-C2-C3-C4 60°; C6-C8-O9-H27 54°; C8-C10-C11-O12 9°; C10-C11-O13-H29 -180° | 4.5
- 4: H16-N1-C2-C3 79°; N1-C2-C3-C4 -63°; C6-C8-O9-H27 168°; C8-C10-C11-O12 16°; C10-C11-O13-H29 -178°; hydrogen bond O9-H···O12 2.06 Å | 6.6
- 5: H16-N1-C2-C3 80°; N1-C2-C3-C4 172°; C6-C8-O9-H27 -57°; C8-C10-C11-O12 -124°; C10-C11-O13-H29 -180° | 9.7